# Calculated bond dissociation enthalpies (gas phase, 298.15 K, from a machine-learned potential, ±0.5 kcal/mol)

## Nc1cccc(C=Cc2ccco2)c1

{"bond": "C-N", "radicals_formed": "[NH2] + [c]1cccc(C=Cc2ccco2)c1", "bond_dissociation_enthalpy_kcal_per_mol": 104.0}
{"bond": "C-C", "radicals_formed": "Nc1c[c]ccc1 + [CH]=Cc1ccco1", "bond_dissociation_enthalpy_kcal_per_mol": 119.0}
{"bond": "C-C", "radicals_formed": "[CH]=Cc1cccc(N)c1 + [c]1ccco1", "bond_dissociation_enthalpy_kcal_per_mol": 127.5}
{"bond": "N-H", "radicals_formed": "[NH]c1cccc(C=Cc2ccco2)c1 + [H]", "bond_dissociation_enthalpy_kcal_per_mol": 90.9}
{"bond": "C-H", "radicals_formed": "Nc1[c]ccc(C=Cc2ccco2)c1 + [H]", "bond_dissociation_enthalpy_kcal_per_mol": 113.5}
{"bond": "C-H", "radicals_formed": "Nc1c[c]cc(C=Cc2ccco2)c1 + [H]", "bond_dissociation_enthalpy_kcal_per_mol": 112.4}
{"bond": "C-H", "radicals_formed": "Nc1cc[c]c(C=Cc2ccco2)c1 + [H]", "bond_dissociation_enthalpy_kcal_per_mol": 112.9}
{"bond": "C-H", "radicals_formed": "Nc1cccc([C]=Cc2ccco2)c1 + [H]", "bond_dissociation_enthalpy_kcal_per_mol": 106.3}
{"bond": "C-H", "radicals_formed": "Nc1cccc(C=[C]c2ccco2)c1 + [H]", "bond_dissociation_enthalpy_kcal_per_mol": 105.0}
{"bond": "C-H", "radicals_formed": "Nc1cccc(C=Cc2[c]cco2)c1 + [H]", "bond_dissociation_enthalpy_kcal_per_mol": 119.9}
{"bond": "C-H", "radicals_formed": "Nc1cccc(C=Cc2c[c]co2)c1 + [H]", "bond_dissociation_enthalpy_kcal_per_mol": 119.8}
{"bond": "C-H", "radicals_formed": "Nc1cccc(C=Cc2cc[c]o2)c1 + [H]", "bond_dissociation_enthalpy_kcal_per_mol": 119.7}
{"bond": "C-H", "radicals_formed": "Nc1[c]c(C=Cc2ccco2)ccc1 + [H]", "bond_dissociation_enthalpy_kcal_per_mol": 112.6}

## CCN(C)C=O

{"bond": "C-C", "radicals_formed": "[CH3] + [CH2]N(C)C=O", "bond_dissociation_enthalpy_kcal_per_mol": 82.8}
{"bond": "C-N", "radicals_formed": "[CH2]C + C[N]C=O", "bond_dissociation_enthalpy_kcal_per_mol": 92.9}
{"bond": "C-N", "radicals_formed": "CC[N]C=O + [CH3]", "bond_dissociation_enthalpy_kcal_per_mol": 92.5}
{"bond": "C-N", "radicals_formed": "CC[N]C + [CH]=O", "bond_dissociation_enthalpy_kcal_per_mol": 93.5}
{"bond": "C-H", "radicals_formed": "[CH2]CN(C)C=O + [H]", "bond_dissociation_enthalpy_kcal_per_mol": 102.0}
{"bond": "C-H", "radicals_formed": "C[CH]N(C)C=O + [H]", "bond_dissociation_enthalpy_kcal_per_mol": 93.3}
{"bond": "C-H", "radicals_formed": "[CH2]N(C=O)CC + [H]", "bond_dissociation_enthalpy_kcal_per_mol": 93.1}
{"bond": "C-H", "radicals_formed": "CCN(C)[C]=O + [H]", "bond_dissociation_enthalpy_kcal_per_mol": 94.2}